# Computed isomers of C17H24N2 (gas phase, 298.15 K, from a machine-learned potential, ±3 kJ/mol)

isomer: relative enthalpy (kJ/mol)
c1cnc2c(c1)ccn2CCCC1CCCCCC1: 0.0
C=C[C@H]1CC[C@H]2[C@H](Cc3ccncn3)CCCC[C@H]21: 71.0
c1ccc(/N=N/[C@]23CCCCC[C@H]2CCCC3)cc1: 102.2
c1ccc2c(c1)CNC[C@H]2CN1C[C@H]2CCCC[C@H]21: 112.2